Geometry of N#CC[C@@H](N)CCCl, C5H9ClN2, calculated (isolated molecules, Å, at the energy minimum)

17
N#CC[C@@H](N)CCCl
N -0.4603 2.6937 1.7792
C -0.2236 2.2711 0.7292
C 0.1038 1.6632 -0.5600
C 0.4023 0.1593 -0.4036
N 1.5230 -0.1339 0.4744
C -0.8293 -0.5895 0.0893
C -0.6622 -2.0921 0.0382
Cl -0.5489 -2.6695 -1.6549
H -0.7271 1.8229 -1.2475
H 0.9761 2.1747 -0.9664
H 0.6556 -0.2132 -1.3970
H 2.3902 0.2234 0.0977
H 1.3868 0.2961 1.3822
H -1.7025 -0.2989 -0.4968
H -1.0243 -0.3056 1.1283
H 0.2539 -2.3987 0.5315
H -1.5134 -2.6028 0.4761

Rotational constants (GHz): 3.919, 0.750, 0.736